Electron affinities of radicals, calculated (isolated molecules, 298.15 K, from a machine-learned potential, ±0.5 kcal/mol)

radical,anion,electron affinity (kcal/mol)
[CH2]C(=O)c1cnccc1C(C)C,[CH2-]C(=O)c1cnccc1C(C)C,53.8
[CH2]C(=O)c1cnccc1C#N,[CH2-]C(=O)c1cnccc1C#N,60.5
[CH2]C(=O)c1cnccc1C=O,[CH2-]C(=O)c1cnccc1C=O,61.5
CC(=O)c1cnccc1C([O])=O,CC(=O)c1cnccc1C(=O)[O-],98.8